# Tautomeric equilibria, calculated (gas phase, 298.15 K, machine-learned potential, ±0.02 eV)

tautomer A,tautomer B,ΔH (A to B) (eV),ΔG (A to B) (eV)
O=C(c1ccc(C(F)(F)F)cc1)C1CC1,OC(=C1CC1)c1ccc(C(F)(F)F)cc1,0.900,0.890
O=C(c1ccc(Cl)cc1)C1CC1,OC(=C1CC1)c1ccc(Cl)cc1,0.931,0.918
O=C(c1ccc(F)cc1)C1CC1,OC(=C1CC1)c1ccc(F)cc1,0.948,0.935